Computed conformers (gas phase, atoms numbered as in the SMILES, hydrogens last, ±0.4 kJ/mol)

N#C/C=C\S

conformer	shape	ΔE (kJ/mol)
1	C3-C4-S5-H8 0°	0.00
2	C3-C4-S5-H8 179°	7.47

C[C@H](O)C(=O)CC1CC1

conformer	shape	ΔE (kJ/mol)
1	C1-C2-O3-H14 -128°; C1-C2-C4-O5 124°; C2-C4-C6-C7 -162°; C4-C6-C7-C8 87°; hydrogen bond O3-H···O5 1.99 Å	0.00
2	C1-C2-O3-H14 -123°; C1-C2-C4-O5 121°; C2-C4-C6-C7 -49°; C4-C6-C7-C8 -144°; hydrogen bond O3-H···O5 1.98 Å	0.96
3	C1-C2-O3-H14 -121°; C1-C2-C4-O5 119°; C2-C4-C6-C7 -67°; C4-C6-C7-C8 161°; hydrogen bond O3-H···O5 1.97 Å	1.76
4	C1-C2-O3-H14 -118°; C1-C2-C4-O5 115°; C2-C4-C6-C7 -92°; C4-C6-C7-C8 158°; hydrogen bond O3-H···O5 1.98 Å	1.85

CC#CCOC

conformer	shape	ΔE (kJ/mol)
1	C3-C4-O5-C6 66°	0.00
2	C3-C4-O5-C6 180°	4.46

C=C(C(C)C)[C@]12COC[C@](/C=N/O)(CO)[C@H]1C2

conformer	shape	ΔE (kJ/mol)
1	C1-C2-C3-C4 -63°; C1-C2-C6-C7 -111°; C9-C10-C11-N12 -124°; C11-N12-O13-H32 -179°; C9-C10-C14-O15 -179°; hydrogen bond O15-H···N12 2.10 Å	0.00
2	C1-C2-C3-C4 1°; C1-C2-C6-C7 78°; C9-C10-C11-N12 -125°; C11-N12-O13-H32 180°; C9-C10-C14-O15 -179°; hydrogen bond O15-H···N12 2.10 Å	1.61
3	C1-C2-C3-C4 -77°; C1-C2-C6-C7 115°; C9-C10-C11-N12 -124°; C11-N12-O13-H32 -180°; C9-C10-C14-O15 -179°; hydrogen bond O15-H···N12 2.11 Å	1.87
4	C1-C2-C3-C4 -9°; C1-C2-C6-C7 118°; C9-C10-C11-N12 -119°; C11-N12-O13-H32 -179°; C9-C10-C14-O15 -177°; hydrogen bond O15-H···N12 2.21 Å	2.36
5	C1-C2-C3-C4 -7°; C1-C2-C6-C7 119°; C9-C10-C11-N12 -115°; C11-N12-O13-H32 180°; C9-C10-C14-O15 59°; hydrogen bond O15-H···N12 2.13 Å	3.34

C=C(C(C)C)[C@]12COC[C@](/C=N\O)(CO)[C@H]1C2

conformer	shape	ΔE (kJ/mol)
1	C1-C2-C3-C4 -86°; C1-C2-C6-C7 -114°; C9-C10-C11-N12 -52°; C11-N12-O13-H32 180°; C9-C10-C14-O15 -65°; hydrogen bond O15-H···O8 2.00 Å	0.00
2	C1-C2-C3-C4 -63°; C1-C2-C6-C7 -110°; C9-C10-C11-N12 -67°; C11-N12-O13-H32 178°; C9-C10-C14-O15 169°	2.18
3	C1-C2-C3-C4 -9°; C1-C2-C6-C7 112°; C9-C10-C11-N12 -52°; C11-N12-O13-H32 -180°; C9-C10-C14-O15 -68°; hydrogen bond O15-H···O8 2.03 Å	2.52
4	C1-C2-C3-C4 -121°; C1-C2-C6-C7 92°; C9-C10-C11-N12 173°; C11-N12-O13-H32 -180°; C9-C10-C14-O15 -67°; hydrogen bond O15-H···O8 2.00 Å	2.93
5	C1-C2-C3-C4 -113°; C1-C2-C6-C7 -101°; C9-C10-C11-N12 -49°; C11-N12-O13-H32 -180°; C9-C10-C14-O15 -62°; hydrogen bond O15-H···O8 1.98 Å	5.44

CC(=O)NCC(=O)C[C@H](O)N(C)C

conformer	shape	ΔE (kJ/mol)
1	C1-C2-N4-C5 178°; C2-N4-C5-C6 -177°; N4-C5-C6-O7 3°; C5-C6-C8-C9 -165°; C6-C8-C9-O10 -66°; hydrogen bond O10-H···O7 2.12 Å	0.00
2	C1-C2-N4-C5 179°; C2-N4-C5-C6 -177°; N4-C5-C6-O7 -1°; C5-C6-C8-C9 119°; C6-C8-C9-O10 66°; hydrogen bond O10-H···O7 1.99 Å	3.11
3	C1-C2-N4-C5 -168°; C2-N4-C5-C6 73°; N4-C5-C6-O7 17°; C5-C6-C8-C9 -158°; C6-C8-C9-O10 -65°; hydrogen bond O10-H···O7 2.06 Å	4.05
4	C1-C2-N4-C5 -167°; C2-N4-C5-C6 65°; N4-C5-C6-O7 22°; C5-C6-C8-C9 74°; C6-C8-C9-O10 -85°	9.39